Bond lengths and angles (computed, isolated molecules, atoms numbered as in the SMILES, hydrogens last)

COC(=O)O[C@@](C[C@@H](C)O)(OC(F)(F)F)[C@@]1(NCSC)CCO1:

bond     length (Å)
C1-O2    1.434
O2-C3    1.324
C3=O4    1.207
C3-O5    1.331
O5-C6    1.436
C6-C7    1.523
C7-C8    1.520
C8-C9    1.518
C8-O10   1.425
C6-O11   1.417
O11-C12  1.348
C12-F13  1.325
C12-F14  1.332
C12-F15  1.329
C6-C16   1.555
C16-N17  1.423
N17-C18  1.452
C18-S19  1.800
S19-C20  1.800
C16-C21  1.545
C21-C22  1.529
C22-O23  1.447
O23-C16  1.449

angle       value (degrees)
C1-O2-C3    114.0
O2-C3-O4    125.2
O2-C3-O5    107.1
O4-C3-O5    127.8
C3-O5-C6    123.9
O5-C6-C7    111.9
O5-C6-O11   102.9
O5-C6-C16   110.9
C7-C6-O11   112.7
C7-C6-C16   114.4
O11-C6-C16  103.2
C6-C7-C8    115.5
C7-C8-C9    109.9
C7-C8-O10   107.8

COC(=O)O[C@@](C[C@@H](C)O)(OC(F)(F)F)[C@]1(NCSC)CCO1:

bond     length (Å)
C1-O2    1.434
O2-C3    1.325
C3=O4    1.196
C3-O5    1.353
O5-C6    1.407
C6-C7    1.529
C7-C8    1.524
C8-C9    1.518
C8-O10   1.427
C6-O11   1.443
O11-C12  1.337
C12-F13  1.338
C12-F14  1.324
C12-F15  1.336
C6-C16   1.567
C16-N17  1.421
N17-C18  1.447
C18-S19  1.818
S19-C20  1.801
C16-C21  1.538
C21-C22  1.528
C22-O23  1.450
O23-C16  1.471

angle       value (degrees)
C1-O2-C3    113.3
O2-C3-O4    126.7
O2-C3-O5    106.8
O4-C3-O5    126.5
C3-O5-C6    117.8
O5-C6-C7    104.3
O5-C6-O11   105.5
O5-C6-C16   112.0
C7-C6-O11   111.8
C7-C6-C16   114.7
O11-C6-C16  108.1
C6-C7-C8    117.1
C7-C8-C9    109.6
C7-C8-O10   113.1